Conformers (computed, isolated molecules, atoms numbered as in the SMILES, hydrogens last, machine-learned potential, ±0.4 kJ/mol)

Nc1ccc(C/C=C\CCO)cc1

conformer: shape, ΔE (kJ/mol)
1: H14-N1-C2-C3 -155°; C4-C5-C6-C7 -95°; C5-C6-C7-C8 122°; C7-C8-C9-C10 -103°; C8-C9-C10-O11 63°, 0.00
2: H14-N1-C2-C3 -27°; C4-C5-C6-C7 124°; C5-C6-C7-C8 112°; C7-C8-C9-C10 102°; C8-C9-C10-O11 -62°, 3.54

Nc1ccc(C/C=C/CCl)cc1

1: H13-N1-C2-C3 -156°; C4-C5-C6-C7 87°; C5-C6-C7-C8 0°; C7-C8-C9-Cl10 116°, 0.00
2: H13-N1-C2-C3 -156°; C4-C5-C6-C7 122°; C5-C6-C7-C8 115°; C7-C8-C9-Cl10 115°, 0.22
3: H13-N1-C2-C3 28°; C4-C5-C6-C7 -102°; C5-C6-C7-C8 -118°; C7-C8-C9-Cl10 118°, 1.43
4: H13-N1-C2-C3 -157°; C4-C5-C6-C7 88°; C5-C6-C7-C8 0°; C7-C8-C9-Cl10 0°, 3.11
5: H13-N1-C2-C3 -157°; C4-C5-C6-C7 116°; C5-C6-C7-C8 122°; C7-C8-C9-Cl10 3°, 5.28

Nc1ccc(C/C=C/Cl)cc1

1: H12-N1-C2-C3 156°; C4-C5-C6-C7 88°; C5-C6-C7-C8 0°, 0.00
2: H12-N1-C2-C3 -155°; C4-C5-C6-C7 126°; C5-C6-C7-C8 118°, 0.93

Nc1ccc(C/C=C/c2ccncc2)cc1

1: H17-N1-C2-C3 27°; C4-C5-C6-C7 90°; C5-C6-C7-C8 0°; C7-C8-C9-C10 168°, 0.00
2: H17-N1-C2-C3 -156°; C4-C5-C6-C7 93°; C5-C6-C7-C8 1°; C7-C8-C9-C10 -166°, 0.26
3: H17-N1-C2-C3 27°; C4-C5-C6-C7 -59°; C5-C6-C7-C8 118°; C7-C8-C9-C10 6°, 0.82
4: H17-N1-C2-C3 -156°; C4-C5-C6-C7 118°; C5-C6-C7-C8 119°; C7-C8-C9-C10 9°, 0.84
5: H17-N1-C2-C3 -156°; C4-C5-C6-C7 -56°; C5-C6-C7-C8 120°; C7-C8-C9-C10 -170°, 0.85

O=C(/C=C/CCc1ccccc1)OO

1: O1-C2-C3-C4 0°; C3-C4-C5-C6 110°; C4-C5-C6-C7 -66°; C5-C6-C7-C8 97°; O1-C2-O13-O14 0°; hydrogen bond O14-H···O1 1.83 Å, 0.00
2: O1-C2-C3-C4 1°; C3-C4-C5-C6 118°; C4-C5-C6-C7 62°; C5-C6-C7-C8 79°; O1-C2-O13-O14 0°; hydrogen bond O14-H···O1 1.83 Å, 1.05
3: O1-C2-C3-C4 1°; C3-C4-C5-C6 2°; C4-C5-C6-C7 -180°; C5-C6-C7-C8 89°; O1-C2-O13-O14 0°; hydrogen bond O14-H···O1 1.83 Å, 1.46
4: O1-C2-C3-C4 -1°; C3-C4-C5-C6 116°; C4-C5-C6-C7 179°; C5-C6-C7-C8 -89°; O1-C2-O13-O14 0°; hydrogen bond O14-H···O1 1.83 Å, 1.62
5: O1-C2-C3-C4 -176°; C3-C4-C5-C6 115°; C4-C5-C6-C7 -64°; C5-C6-C7-C8 -78°; O1-C2-O13-O14 1°; hydrogen bond O14-H···O1 1.82 Å, 4.67

O=C(O)/C=C/CB(O)O

1: O1-C2-O3-H10 0°; O1-C2-C4-C5 -3°; C4-C5-C6-B7 -97°; C5-C6-B7-O8 -158°; C6-B7-O8-H15 -177°, 0.00
2: O1-C2-O3-H10 0°; O1-C2-C4-C5 0°; C4-C5-C6-B7 114°; C5-C6-B7-O8 75°; C6-B7-O8-H15 -177°, 6.35
3: O1-C2-O3-H10 0°; O1-C2-C4-C5 -179°; C4-C5-C6-B7 97°; C5-C6-B7-O8 158°; C6-B7-O8-H15 -2°, 11.52
4: O1-C2-O3-H10 0°; O1-C2-C4-C5 -1°; C4-C5-C6-B7 121°; C5-C6-B7-O8 -150°; C6-B7-O8-H15 -177°, 14.72